Reaction enthalpies from bond strengths (calculated, gas phase, 298.15 K, bond dissociation enthalpies in kJ/mol, machine-learned potential, ±2 kJ/mol)

NCCC(=O)OP(=O)(O)O + water, O -> NCCC(=O)O + phosphoric acid, O=P(O)(O)O; broken C-O in NCCC(=O)OP(=O)(O)O 430.0, O-H in water, O 496.4; formed C-O in NCCC(=O)O 460.0, O-H in phosphoric acid, O=P(O)(O)O 479.8; ΔH 926.4 - 939.8 = -13.4 kJ/mol

NC(=O)c1ccc(C(F)(F)F)nc1 + hydrogen fluoride, F -> Fc1ccc(C(F)(F)F)nc1 + formamide, NC=O; broken C-C in NC(=O)c1ccc(C(F)(F)F)nc1 420.8, F-H in hydrogen fluoride, F 570.3; formed C-F in Fc1ccc(C(F)(F)F)nc1 525.8, C-H in formamide, NC=O 392.6; ΔH 991.1 - 918.4 = 72.7 kJ/mol